## Vibrations (calculated, gas phase, harmonic)

### CC(C)c1cscc1N, C7H11NS

Frequencies (harmonic, cm-1): 75, 127, 178, 221, 242, 251, 277, 291, 354, 401, 492, 496, 562, 571, 657, 690, 757, 780, 794, 879, 891, 908, 936, 975, 1079, 1107, 1125, 1147, 1199, 1229, 1236, 1349, 1373, 1404, 1422, 1457, 1490, 1496, 1506, 1510, 1523, 1611, 1664, 3021, 3028, 3034, 3103, 3105, 3111, 3122, 3242, 3250, 3551, 3648
Zero-point energy: 105.7 kcal/mol
Entropy at 298.15 K (vibrations below 60 cm^-1 counted as 60): 398.1 J/(mol K)
Rotational constants (GHz): 2.130, 1.094, 0.805

### CC(C)c1cscc1N(C)C, C9H15NS

Frequencies (harmonic, cm-1): 51, 99, 120, 148, 157, 222, 238, 247, 270, 295, 314, 323, 370, 400, 423, 541, 541, 556, 578, 674, 746, 763, 801, 883, 894, 905, 937, 958, 973, 1073, 1074, 1115, 1123, 1144, 1169, 1185, 1197, 1216, 1244, 1307, 1350, 1369, 1402, 1421, 1433, 1444, 1463, 1489, 1491, 1493, 1497, 1504, 1509, 1510, 1516, 1530, 1585, 2956, 2968, 3029, 3032, 3059, 3082, 3086, 3102, 3109, 3110, 3119, 3134, 3151, 3237, 3257
Zero-point energy: 141.1 kcal/mol
Entropy at 298.15 K (vibrations below 60 cm^-1 counted as 60): 448.7 J/(mol K)
Rotational constants (GHz): 1.027, 0.916, 0.571

### CC(C)c1cscc1S, C7H10S2

Frequencies (harmonic, cm-1): 62, 124, 138, 158, 203, 231, 261, 274, 331, 384, 420, 488, 503, 559, 678, 715, 734, 812, 879, 881, 902, 933, 947, 975, 1017, 1105, 1138, 1160, 1195, 1218, 1326, 1349, 1400, 1417, 1421, 1454, 1491, 1498, 1510, 1516, 1564, 2687, 3030, 3032, 3038, 3104, 3110, 3112, 3120, 3247, 3255
Zero-point energy: 94.5 kcal/mol
Entropy at 298.15 K (vibrations below 60 cm^-1 counted as 60): 413.1 J/(mol K)
Rotational constants (GHz): 1.338, 1.082, 0.664

### CCc1cscc1-c1ccccc1, C12H12S

Frequencies (harmonic, cm-1): 45, 60, 96, 108, 150, 209, 270, 280, 336, 356, 411, 414, 497, 540, 578, 625, 650, 690, 713, 733, 745, 781, 791, 814, 862, 881, 882, 936, 957, 990, 1006, 1008, 1020, 1053, 1078, 1095, 1097, 1172, 1176, 1198, 1202, 1258, 1291, 1310, 1350, 1356, 1406, 1414, 1478, 1480, 1493, 1504, 1513, 1539, 1586, 1625, 1654, 3038, 3050, 3088, 3117, 3122, 3178, 3181, 3191, 3198, 3208, 3239, 3243
Zero-point energy: 128.1 kcal/mol
Entropy at 298.15 K (vibrations below 60 cm^-1 counted as 60): 447.8 J/(mol K)
Rotational constants (GHz): 1.271, 0.483, 0.399

### CCc1cscc1C, C7H10S

Frequencies (harmonic, cm-1): 72, 130, 142, 198, 231, 278, 355, 382, 485, 551, 573, 679, 722, 754, 796, 806, 879, 881, 973, 1012, 1058, 1073, 1092, 1138, 1205, 1218, 1291, 1355, 1411, 1415, 1428, 1490, 1491, 1495, 1504, 1504, 1516, 1602, 3036, 3040, 3042, 3083, 3098, 3118, 3121, 3128, 3238, 3241
Zero-point energy: 94.8 kcal/mol
Entropy at 298.15 K (vibrations below 60 cm^-1 counted as 60): 380.2 J/(mol K)
Rotational constants (GHz): 2.773, 1.366, 0.992

### CCc1cscc1C#N, C7H7NS

Frequencies (harmonic, cm-1): 69, 123, 145, 154, 218, 323, 347, 437, 482, 515, 543, 600, 688, 747, 755, 797, 819, 876, 894, 975, 1079, 1096, 1126, 1200, 1208, 1290, 1357, 1415, 1421, 1481, 1493, 1508, 1514, 1582, 2279, 3043, 3048, 3092, 3124, 3127, 3245, 3258
Zero-point energy: 76.5 kcal/mol
Entropy at 298.15 K (vibrations below 60 cm^-1 counted as 60): 386.7 J/(mol K)
Rotational constants (GHz): 2.046, 1.195, 0.800